Calculated bonds broken and formed (isolated molecules, 298.15 K, bond dissociation enthalpies in kJ/mol, machine-learned potential, ±2 kJ/mol):

CC(=O)C(C)CCC(C)C + S -> CC(=O)C(C)CS + CC(C)C: ΔH 9.9 kJ/mol
  broken: C-C in CC(=O)C(C)CCC(C)C 375.4, S-H in S 380.5
  formed: C-S in CC(=O)C(C)CS 320.2, C-H in CC(C)C 425.8

CC(=O)C(C)CCCO + F -> CC(=O)C(C)CF + CCO: ΔH 56.4 kJ/mol
  broken: C-C in CC(=O)C(C)CCCO 385.8, F-H in F 570.3
  formed: C-F in CC(=O)C(C)CF 473.4, C-H in CCO 426.3

CC(=O)CCC(C)C(C)=O + CCl -> CC(C)=O + CC(=O)C(C)CCCl: ΔH -6.4 kJ/mol
  broken: C-C in CC(=O)CCC(C)C(C)=O 356.3, C-Cl in CCl 349.7
  formed: C-C in CC(C)=O 352.2, C-Cl in CC(=O)C(C)CCCl 360.2

CC(=O)CCC(C)C(N)=O + O -> CC(O)C(N)=O + CCC(C)=O: ΔH 45.9 kJ/mol
  broken: C-C in CC(=O)CCC(C)C(N)=O 354.9, O-H in O 496.4
  formed: C-O in CC(O)C(N)=O 380.0, C-H in CCC(C)=O 425.4

CC(=O)CCC(C)C1CC1 + N -> CN + CC(CCC=O)C1CC1: ΔH 77.4 kJ/mol
  broken: C-C in CC(=O)CCC(C)C1CC1 353.8, N-H in N 448.6
  formed: C-N in CN 352.4, C-H in CC(CCC=O)C1CC1 372.6